Electron affinities of radicals, calculated (gas phase, 298.15 K, ±2 kJ/mol)

radical: anion, electron affinity (kJ/mol)
CSC1C[CH]C(=O)C(SC)C1: CSC1C[CH-]C(=O)C(SC)C1, 195
CS[C]1CC(SC)CCC1=O: CS[C-]1CC(SC)CCC1=O, 182
CC#CC[C](C(=O)O)c1cccs1: CC#CC[C-](C(=O)O)c1cccs1, 188
CC#CCC(C([O])=O)c1cccs1: CC#CCC(C(=O)[O-])c1cccs1, 367
[CH2]S(=O)C=CCOC(C=C)c1ccc(N)cc1: C=CC(OCC=CS([CH2-])=O)c1ccc(N)cc1, 180
C=CC(OCC=CS(C)=O)c1ccc([NH])cc1: C=CC(OCC=CS(C)=O)c1ccc([NH-])cc1, 194
[CH2]C(=O)Nc1cc(C(C)C)[nH]n1: [CH2-]C(=O)Nc1cc(C(C)C)[nH]n1, 165
CC(=O)[N]c1cc(C(C)C)[nH]n1: CC(=O)[N-]c1cc(C(C)C)[nH]n1, 239
CC(=O)NC1=N[N]C(C(C)C)=C1: CC(=O)Nc1cc(C(C)C)[n-]n1, 269
CC1CN(C([NH])=O)CCO1: CC1CN(C([NH-])=O)CCO1, 267